**Bonds broken and formed (calculated, gas phase, 298.15 K, bond dissociation enthalpies in kJ/mol, machine-learned potential, ±2 kJ/mol)**

N#CC1CCCC(CO)C1 + C (methane) -> CCO (ethanol) + N#CC1CCCCC1 (cyanocyclohexane); broken C-C in N#CC1CCCC(CO)C1 360.6, C-H in C (methane) 438.0; formed C-C in CCO (ethanol) 363.9, C-H in N#CC1CCCCC1 (cyanocyclohexane) 415.3; ΔH 798.6 - 779.2 = 19.4 kJ/mol